Calculated enthalpies of isomers of C10H14O (gas phase, 298.15 K, from a machine-learned potential, ±0.2 kcal/mol):

isomer	relative enthalpy (kcal/mol)
C=C/C=C/OCC(=C)C1CC1	0.0
C=C/C=C\OCC(=C)C1CC1	0.3